# Geometry and vibrations of C#CNC(=O)NOC(C)=O, C5H6N2O3 (calculated, gas phase, Å, at the energy minimum)

16
C#CNC(=O)NOC(C)=O
H 0.33 -2.95 -3.55
C -0.26 -2.30 -2.95
C -0.93 -1.55 -2.28
C 1.20 1.40 2.53
H 1.99 2.07 2.18
H 1.54 0.83 3.39
H 0.34 2.00 2.81
O 0.46 -0.67 1.55
N -1.66 -0.71 -1.52
H 0.74 -0.52 -0.87
H -2.66 -0.80 -1.48
O -1.81 0.96 0.01
N 0.26 0.37 -0.81
O 0.81 1.13 0.23
C 0.78 0.47 1.44
C -1.13 0.26 -0.68

Harmonic vibrations (cm^-1): 45, 76, 86, 90, 124, 136, 294, 345, 348, 389, 432, 452, 522, 541, 598, 612, 637, 697, 741, 779, 886, 980, 1020, 1069, 1116, 1145, 1235, 1315, 1408, 1444, 1482, 1486, 1515, 1819, 1844, 2215, 3069, 3149, 3185, 3470, 3522, 3634
Zero-point energy: 71.4 kcal/mol
Entropy at 298.15 K (vibrations below 60 cm^-1 counted as 60): 429.0 J/(mol K)
Rotational constants (GHz): 2.870, 0.814, 0.730